Proton affinities, computed (gas phase, 298.15 K, from a machine-learned potential, ±2 kJ/mol)

**NN1CCCCC1**

ion formed: atom, proton affinity (kJ/mol)
N[NH+]1CCCCC1: N, 948.3
[NH3+]N1CCCCC1: N, 909.1

**COCC1CN1P(C)C**

COCC1CN1[PH+](C)C: P, 989.4
COCC1C[NH+]1P(C)C: N, 975.2

**COC(=O)NCC(N)=O**

COC(=[OH+])NCC(N)=O: O, 913.7
COC(=O)NCC(N)=[OH+]: O, 912.9